## Conformers (calculated, isolated molecules, atoms numbered as in the SMILES, hydrogens last, ±0.1 kcal/mol)

### C=C(CN)[C@@H]1CSCCCC[C@@H]1S[C@@]12CCC[C@@H]1CCCS2

conformer: shape | ΔE (kcal/mol)
1: C1-C2-C3-N4 5°; C2-C3-N4-H27 -61°; C1-C2-C5-C6 32°; C11-C12-S13-C14 105°; C12-S13-C14-C15 71°; S13 on C14 axial; C15 on C14 equatorial; C17 on C18 axial | 0.00
2: C1-C2-C3-N4 -109°; C2-C3-N4-H27 -65°; C1-C2-C5-C6 32°; C11-C12-S13-C14 105°; C12-S13-C14-C15 73°; S13 on C14 axial; C15 on C14 equatorial; C17 on C18 axial | 0.30
3: C1-C2-C3-N4 10°; C2-C3-N4-H27 -176°; C1-C2-C5-C6 36°; C11-C12-S13-C14 102°; C12-S13-C14-C15 67°; S13 on C14 axial; C15 on C14 equatorial; C17 on C18 axial | 0.36
4: C1-C2-C3-N4 -10°; C2-C3-N4-H27 175°; C1-C2-C5-C6 -144°; C11-C12-S13-C14 102°; C12-S13-C14-C15 73°; S13 on C14 axial; C15 on C14 equatorial; C17 on C18 axial | 0.86
5: C1-C2-C3-N4 110°; C2-C3-N4-H27 -51°; C1-C2-C5-C6 79°; C11-C12-S13-C14 128°; C12-S13-C14-C15 -177° | 3.90

### C=C(CN)[C@@H]1CSCCCC[C@@H]1S[C@@]12CCC[C@H]1CCCS2

1: C1-C2-C3-N4 0°; C2-C3-N4-H27 61°; C1-C2-C5-C6 54°; C11-C12-S13-C14 126°; C12-S13-C14-C15 64° | 0.00
2: C1-C2-C3-N4 -120°; C2-C3-N4-H27 66°; C1-C2-C5-C6 30°; C11-C12-S13-C14 104°; C12-S13-C14-C15 76° | 1.60
3: C1-C2-C3-N4 8°; C2-C3-N4-H27 -176°; C1-C2-C5-C6 13°; C11-C12-S13-C14 123°; C12-S13-C14-C15 71° | 2.67
4: C1-C2-C3-N4 -116°; C2-C3-N4-H27 -165°; C1-C2-C5-C6 53°; C11-C12-S13-C14 148°; C12-S13-C14-C15 175° | 2.81
5: C1-C2-C3-N4 134°; C2-C3-N4-H27 85°; C1-C2-C5-C6 118°; C11-C12-S13-C14 58°; C12-S13-C14-C15 46° | 4.05

### C=C(CN)[C@@H]1CSCCCC[C@@H]1S[C@]12CCC[C@H]1CCCS2

1: C1-C2-C3-N4 19°; C2-C3-N4-H27 -172°; C1-C2-C5-C6 29°; C11-C12-S13-C14 96°; C12-S13-C14-C15 -61°; S13 on C14 axial; C15 on C14 equatorial; C17 on C18 axial | 0.00
2: C1-C2-C3-N4 -3°; C2-C3-N4-H27 173°; C1-C2-C5-C6 26°; C11-C12-S13-C14 92°; C12-S13-C14-C15 -67°; S13 on C14 axial; C15 on C14 equatorial; C17 on C18 axial | 0.50
3: C1-C2-C3-N4 113°; C2-C3-N4-H27 71°; C1-C2-C5-C6 129°; C11-C12-S13-C14 99°; C12-S13-C14-C15 -64°; S13 on C14 axial; C15 on C14 equatorial; C17 on C18 axial | 2.75
4: C1-C2-C3-N4 105°; C2-C3-N4-H27 69°; C1-C2-C5-C6 106°; C11-C12-S13-C14 104°; C12-S13-C14-C15 68°; S13 on C14 axial; C15 on C14 equatorial; C17 on C18 axial | 4.56
5: C1-C2-C3-N4 4°; C2-C3-N4-H27 54°; C1-C2-C5-C6 126°; C11-C12-S13-C14 165°; C12-S13-C14-C15 -47°; S13 on C14 axial; C15 on C14 equatorial; C17 on C18 axial | 4.65

### C=C(CN)C[P@@](C)[C@@]1(C)C[C@](NOCCCO)(C(F)(F)F)N1

1: C1-C2-C3-N4 -1°; C2-C3-N4-H27 -53°; C1-C2-C5-P6 121°; C2-C5-P6-C7 -170°; C5-P6-C8-C9 -58°; hydrogen bond O17-H···N4 2.09 Å | 0.00
2: C1-C2-C3-N4 120°; C2-C3-N4-H27 -68°; C1-C2-C5-P6 73°; C2-C5-P6-C7 70°; C5-P6-C8-C9 -48° | 1.46
3: C1-C2-C3-N4 124°; C2-C3-N4-H27 -49°; C1-C2-C5-P6 120°; C2-C5-P6-C7 -174°; C5-P6-C8-C9 -44° | 2.60
4: C1-C2-C3-N4 95°; C2-C3-N4-H27 57°; C1-C2-C5-P6 -111°; C2-C5-P6-C7 78°; C5-P6-C8-C9 -48° | 2.93
5: C1-C2-C3-N4 3°; C2-C3-N4-H27 -58°; C1-C2-C5-P6 -100°; C2-C5-P6-C7 82°; C5-P6-C8-C9 -179° | 3.46

### C=C(CN)C[P@@](C)[C@]1(C)C[C@@](NOCCCO)(C(F)(F)F)N1

1: C1-C2-C3-N4 122°; C2-C3-N4-H27 171°; C1-C2-C5-P6 114°; C2-C5-P6-C7 178°; C5-P6-C8-C9 -62° | 0.00
2: C1-C2-C3-N4 4°; C2-C3-N4-H27 -59°; C1-C2-C5-P6 -97°; C2-C5-P6-C7 88°; C5-P6-C8-C9 -59°; hydrogen bond O17-H···O13 2.20 Å | 0.54
3: C1-C2-C3-N4 -132°; C2-C3-N4-H27 -73°; C1-C2-C5-P6 -118°; C2-C5-P6-C7 86°; C5-P6-C8-C9 -66° | 1.80
4: C1-C2-C3-N4 10°; C2-C3-N4-H27 67°; C1-C2-C5-P6 -103°; C2-C5-P6-C7 122°; C5-P6-C8-C9 -71° | 2.85
5: C1-C2-C3-N4 114°; C2-C3-N4-H27 59°; C1-C2-C5-P6 54°; C2-C5-P6-C7 71°; C5-P6-C8-C9 -58°; hydrogen bond O17-H···O13 2.04 Å | 3.42

### C=C(CN)C[P@@](C)[C@]1(C)C[C@](NOCCCO)(C(F)(F)F)N1

1: C1-C2-C3-N4 -119°; C2-C3-N4-H27 -172°; C1-C2-C5-P6 -104°; C2-C5-P6-C7 76°; C5-P6-C8-C9 76° | 0.00
2: C1-C2-C3-N4 119°; C2-C3-N4-H27 -68°; C1-C2-C5-P6 65°; C2-C5-P6-C7 65°; C5-P6-C8-C9 -172°; hydrogen bond O17-H···O13 2.14 Å | 1.23
3: C1-C2-C3-N4 7°; C2-C3-N4-H27 -175°; C1-C2-C5-P6 123°; C2-C5-P6-C7 -180°; C5-P6-C8-C9 82°; hydrogen bond N12-H···O17 2.15 Å | 1.71
4: C1-C2-C3-N4 3°; C2-C3-N4-H27 70°; C1-C2-C5-P6 111°; C2-C5-P6-C7 -175°; C5-P6-C8-C9 -54° | 2.78
5: C1-C2-C3-N4 124°; C2-C3-N4-H27 -72°; C1-C2-C5-P6 122°; C2-C5-P6-C7 164°; C5-P6-C8-C9 77° | 3.29